Proton affinities of O=COCOC(F)(F)F, calculated (gas phase, 298.15 K, from a machine-learned potential, ±2 kJ/mol)

ion formed	atom	proton affinity (kJ/mol)
[OH+]=COCOC(F)(F)F	O	759
O=C[OH+]COC(F)(F)F	O	683